**Bond lengths and angles (computed, isolated molecules, atoms numbered as in the SMILES, hydrogens last)**

N#Cc1ccc(-c2cc[nH]n2)cc1:

bond	length (Å)
N1#C2	1.158
C2-C3	1.433
C3:C4	1.395
C4:C5	1.386
C5:C6	1.396
C6-C7	1.466
C7:C8	1.415
C8:C9	1.373
C9:N10	1.351
N10:N11	1.339
C6:C12	1.398
C12:C13	1.384
C13:C3	1.397
N11:C7	1.334
C4-H14	1.080
C5-H15	1.080
C8-H16	1.074
C9-H17	1.075
N10-H18	1.003
C12-H19	1.080
C13-H20	1.080

angle	value (degrees)
N1-C2-C3	179.8
C2-C3-C4	119.9
C2-C3-C13	120.1
C4-C3-C13	120.0
C3-C4-C5	119.7
C4-C5-C6	120.8
C5-C6-C7	120.6
C5-C6-C12	119.0
C7-C6-C12	120.3
C6-C7-C8	128.7
C6-C7-N11	120.3
C8-C7-N11	111.0
C7-C8-C9	104.8
C8-C9-N10	106.3

NC(=O)[C@H](Br)CCOc1ccccc1:

bond	length (Å)
N1-C2	1.347
C2=O3	1.217
C2-C4	1.525
C4-Br5	1.960
C4-C6	1.521
C6-C7	1.511
C7-O8	1.417
O8-C9	1.363
C9:C10	1.391
C10:C11	1.395
C11:C12	1.386
C12:C13	1.394
C13:C14	1.384
C14:C9	1.396
N1-H15	1.002
N1-H16	1.003
C4-H17	1.086
C6-H18	1.091
C6-H19	1.091
C7-H20	1.093
C7-H21	1.093
C10-H22	1.079
C11-H23	1.081
C12-H24	1.080
C13-H25	1.081
C14-H26	1.081

angle	value (degrees)
N1-C2-O3	123.6
N1-C2-C4	119.0
O3-C2-C4	117.4
C2-C4-Br5	114.3
C2-C4-C6	110.1
Br5-C4-C6	110.4
C4-C6-C7	113.4
C6-C7-O8	107.0
C7-O8-C9	117.5
O8-C9-C10	124.2
O8-C9-C14	115.6
C10-C9-C14	120.2
C9-C10-C11	119.2
C10-C11-C12	121.0

P/C=C\Br:

bond	length (Å)
P1-C2	1.815
C2=C3	1.330
C3-Br4	1.884
P1-H5	1.410
P1-H6	1.411
C2-H7	1.084
C3-H8	1.078

angle	value (degrees)
P1-C2-C3	126.2
C2-C3-Br4	122.7

CC(C)(O)CF:

bond	length (Å)
C1-C2	1.522
C2-C3	1.515
C2-O4	1.424
C2-C5	1.516
C5-F6	1.393
C1-H7	1.089
C1-H8	1.090
C1-H9	1.088
C3-H10	1.089
C3-H11	1.088
C3-H12	1.089
O4-H13	0.961
C5-H14	1.090
C5-H15	1.089

angle	value (degrees)
C1-C2-C3	111.5
C1-C2-O4	110.3
C1-C2-C5	110.9
C3-C2-O4	106.2
C3-C2-C5	109.2
O4-C2-C5	108.7
C2-C5-F6	109.3

Clc1ccc(C/N=C/c2ccco2)cc1:

bond	length (Å)
Cl1-C2	1.732
C2:C3	1.390
C3:C4	1.388
C4:C5	1.395
C5-C6	1.508
C6-N7	1.452
N7=C8	1.272
C8-C9	1.448
C9:C10	1.362
C10:C11	1.425
C11:C12	1.358
C12:O13	1.355
C5:C14	1.391
C14:C15	1.392
C15:C2	1.386
O13:C9	1.365
C3-H16	1.080
C4-H17	1.081
C6-H18	1.093
C6-H19	1.097
C8-H20	1.095
C10-H21	1.075
C11-H22	1.075
C12-H23	1.074
C14-H24	1.082
C15-H25	1.080

angle	value (degrees)
Cl1-C2-C3	119.4
Cl1-C2-C15	119.5
C3-C2-C15	121.1
C2-C3-C4	119.2
C3-C4-C5	120.8
C4-C5-C6	120.5
C4-C5-C14	118.9
C6-C5-C14	120.6
C5-C6-N7	110.8
C6-N7-C8	116.7
N7-C8-C9	121.4
C8-C9-C10	133.8
C8-C9-O13	115.9
C10-C9-O13	110.2

Clc1ccc(C/N=C\c2ccco2)cc1:

bond	length (Å)
Cl1-C2	1.733
C2:C3	1.387
C3:C4	1.391
C4:C5	1.391
C5-C6	1.509
C6-N7	1.448
N7=C8	1.276
C8-C9	1.453
C9:C10	1.370
C10:C11	1.425
C11:C12	1.357
C12:O13	1.351
C5:C14	1.394
C14:C15	1.389
C15:C2	1.388
O13:C9	1.370
C3-H16	1.080
C4-H17	1.080
C6-H18	1.097
C6-H19	1.096
C8-H20	1.087
C10-H21	1.073
C11-H22	1.075
C12-H23	1.074
C14-H24	1.083
C15-H25	1.080

angle	value (degrees)
Cl1-C2-C3	119.6
Cl1-C2-C15	119.4
C3-C2-C15	121.0
C2-C3-C4	119.4
C3-C4-C5	120.7
C4-C5-C6	121.8
C4-C5-C14	118.9
C6-C5-C14	119.3
C5-C6-N7	112.1
C6-N7-C8	118.9
N7-C8-C9	129.6
C8-C9-C10	137.5
C8-C9-O13	113.3
C10-C9-O13	109.2